## Geometry and vibrations (computed, isolated molecules, Å, at the energy minimum)

### C=C(/C=C\C#N)C(C)(C)C, C9H13N

Harmonic vibrations (cm^-1): 34, 58, 132, 182, 209, 247, 269, 302, 318, 330, 342, 370, 377, 439, 476, 514, 626, 670, 718, 782, 801, 862, 929, 946, 947, 957, 962, 991, 1007, 1051, 1052, 1186, 1238, 1247, 1254, 1319, 1400, 1402, 1428, 1433, 1459, 1488, 1491, 1496, 1512, 1514, 1529, 1652, 1674, 2270, 3029, 3032, 3036, 3106, 3108, 3111, 3113, 3116, 3117, 3168, 3170, 3201, 3257
Zero-point energy: 517.1 kJ/mol
Entropy at 298.15 K (vibrations below 60 cm^-1 counted as 60): 428.2 J/(mol K)
Rotational constants (GHz): 2.449, 0.795, 0.738

23
C9H13N
C 2.820 -0.154 0.064
H -1.433 1.229 -2.000
H 0.282 1.405 -1.629
H 1.188 -2.008 1.497
H -0.615 -2.128 1.148
N 3.276 -2.622 -0.568
H -2.049 2.109 0.285
H 3.695 0.478 0.036
C 0.345 -0.365 0.478
C 0.301 -1.565 1.068
H -0.349 2.321 0.675
C -2.106 -0.550 -0.086
H -2.940 -0.023 -0.550
H -0.345 -0.157 -2.158
H -1.940 -1.474 -0.640
C -1.173 1.609 0.700
C -0.870 0.342 -0.109
H -2.398 -0.805 0.933
H 1.598 1.429 0.570
C 1.622 0.362 0.386
H -1.381 1.362 1.741
C -0.570 0.728 -1.562
C 3.042 -1.524 -0.280

### FC(F)/C=C/COc1ccccc1, C10H10F2O

Harmonic vibrations (cm^-1): 31, 37, 64, 96, 102, 181, 235, 256, 260, 419, 426, 441, 446, 514, 545, 607, 622, 671, 702, 764, 808, 832, 855, 899, 978, 981, 990, 998, 1016, 1048, 1054, 1086, 1092, 1104, 1146, 1172, 1179, 1196, 1272, 1274, 1285, 1325, 1332, 1360, 1374, 1421, 1435, 1492, 1506, 1536, 1639, 1654, 1744, 2996, 3031, 3096, 3156, 3186, 3193, 3206, 3213, 3213, 3221
Zero-point energy: 472.6 kJ/mol
Entropy at 298.15 K (vibrations below 60 cm^-1 counted as 60): 458.1 J/(mol K)
Rotational constants (GHz): 2.454, 0.266, 0.251

23
C10H10F2O
H -0.812 1.928 -1.371
H -0.402 -2.352 -2.382
C -0.187 3.749 1.418
H -1.371 -0.266 -1.366
C -0.053 1.127 0.483
C 0.355 -2.829 -0.490
O 0.055 -0.185 0.124
H -0.921 4.228 -0.536
H 0.566 2.947 3.266
C -0.508 2.137 -0.358
H 0.213 -4.540 -1.804
H -0.236 4.765 1.778
C 0.264 2.726 2.252
C 0.333 1.423 1.791
C -0.321 -0.524 -1.190
C -0.124 -1.986 -1.399
C 0.516 -4.273 -0.793
F -0.214 -5.023 0.078
H 0.642 -2.501 0.498
F 1.813 -4.650 -0.627
H 0.280 0.034 -1.917
C -0.569 3.446 0.121
H 0.681 0.619 2.424

### O=C(Oc1nc[nH]n1)c1ccccn1, C8H6N4O2

Harmonic vibrations (cm^-1): 33, 46, 58, 82, 166, 181, 308, 361, 406, 430, 477, 497, 538, 623, 679, 683, 708, 733, 755, 798, 831, 868, 899, 926, 991, 993, 1010, 1015, 1021, 1063, 1108, 1114, 1131, 1164, 1187, 1276, 1301, 1324, 1329, 1367, 1471, 1491, 1499, 1506, 1570, 1622, 1636, 1806, 3180, 3198, 3213, 3226, 3275, 3682
Zero-point energy: 376.0 kJ/mol
Entropy at 298.15 K (vibrations below 60 cm^-1 counted as 60): 439.4 J/(mol K)
Rotational constants (GHz): 2.641, 0.338, 0.319

20
C8H6N4O2
N 1.356 -2.650 -1.457
N 0.584 1.123 1.491
N 1.190 -0.871 -2.856
O 0.938 -0.561 -0.519
H 1.758 -3.975 -2.964
H 1.315 2.322 2.985
C 1.457 -1.955 -3.556
H -2.956 2.232 2.619
H 1.583 -2.011 -4.623
C -0.364 -0.272 -0.261
C -1.970 1.923 2.304
C 1.140 -1.361 -1.599
C -1.810 1.040 1.246
H -0.908 3.088 3.775
C 0.412 1.970 2.505
C -0.517 0.676 0.884
N 1.560 -3.017 -2.742
C -0.836 2.399 2.947
O -1.283 -0.730 -0.880
H -2.648 0.631 0.702

### FC(F)(F)c1ccc(/C=C\C2CC2)cc1, C12H11F3

Harmonic vibrations (cm^-1): 8, 34, 46, 74, 124, 149, 204, 235, 261, 306, 349, 376, 406, 416, 484, 555, 568, 584, 609, 640, 685, 736, 751, 774, 785, 819, 836, 857, 869, 898, 923, 967, 981, 988, 996, 1037, 1052, 1079, 1090, 1127, 1141, 1148, 1175, 1203, 1206, 1207, 1223, 1226, 1279, 1333, 1344, 1352, 1359, 1435, 1466, 1474, 1512, 1558, 1618, 1666, 1693, 3137, 3145, 3150, 3164, 3183, 3187, 3197, 3208, 3213, 3232, 3246
Zero-point energy: 528.5 kJ/mol
Entropy at 298.15 K (vibrations below 60 cm^-1 counted as 60): 482.7 J/(mol K)
Rotational constants (GHz): 1.513, 0.246, 0.227

26
C12H11F3
C 2.931 -1.315 -2.864
H 0.527 1.361 0.069
H -2.810 0.028 -0.701
H -0.795 0.276 4.346
C 0.521 -1.674 -2.316
H -2.492 0.688 3.830
C 1.693 -0.954 -2.102
C 1.696 0.134 -1.238
C -2.058 0.586 1.156
H 0.044 2.375 3.242
F 2.935 -0.767 -4.089
C -0.936 2.013 2.972
H 0.522 -2.517 -2.992
F 4.042 -0.896 -2.249
H -3.061 0.842 1.482
H -1.658 2.778 2.729
C -0.655 -0.224 -0.768
C -0.641 -1.304 -1.658
H 2.603 0.700 -1.086
F 3.044 -2.638 -3.036
C -1.914 0.147 -0.103
H -0.069 0.239 1.973
C 0.528 0.496 -0.578
C -1.011 0.725 2.180
H -1.552 -1.863 -1.825
C -1.434 0.763 3.627

### O=[N+]([O-])c1ccc([C@@H]2C=C[C@H](O)C=C2)cc1, C12H11NO3

Harmonic vibrations (cm^-1): 11, 34, 53, 64, 124, 164, 212, 260, 270, 318, 332, 347, 414, 417, 467, 523, 542, 542, 568, 579, 640, 699, 707, 748, 749, 772, 849, 852, 871, 877, 899, 927, 966, 983, 995, 1000, 1007, 1030, 1035, 1067, 1119, 1119, 1134, 1182, 1196, 1214, 1222, 1247, 1261, 1336, 1338, 1351, 1370, 1386, 1409, 1414, 1442, 1451, 1532, 1585, 1647, 1655, 1681, 1726, 3007, 3047, 3159, 3160, 3182, 3184, 3185, 3187, 3234, 3234, 3816
Zero-point energy: 552.2 kJ/mol
Entropy at 298.15 K (vibrations below 60 cm^-1 counted as 60): 486.5 J/(mol K)
Rotational constants (GHz): 1.514, 0.233, 0.218

27
C12H11NO3
H 0.005 -2.664 -2.832
H -0.471 3.219 -0.570
O -1.782 4.788 0.658
H 2.256 -0.803 -2.898
O -2.806 4.018 2.405
H 0.473 0.956 -1.020
C 2.398 -1.757 -0.494
H 2.020 -0.866 1.364
C -1.325 0.256 1.759
H 2.246 -3.391 -1.847
C 0.095 -1.329 0.385
N -2.081 3.888 1.429
C -0.179 1.117 -0.172
H -1.569 -0.568 2.415
C -0.390 -1.846 -0.940
C 1.595 -1.296 0.465
C -0.697 2.380 0.067
H -1.461 -1.830 -1.099
H -0.277 -1.995 1.171
C -1.529 2.554 1.164
C -1.856 1.515 2.017
C 1.908 -2.354 -1.776
H 3.473 -1.702 -0.378
H -2.507 1.697 2.857
C 0.417 -2.307 -1.896
C -0.486 0.044 0.668
O 2.529 -1.724 -2.900

### O=[N+]([O-])c1ccc([C@@H]2C=C[C@@H](O)C=C2)cc1, C12H11NO3

Harmonic vibrations (cm^-1): 19, 35, 53, 64, 122, 151, 192, 271, 295, 305, 339, 377, 417, 443, 468, 482, 530, 534, 573, 604, 638, 705, 705, 751, 757, 781, 850, 855, 871, 872, 895, 924, 970, 983, 994, 996, 1007, 1028, 1035, 1065, 1119, 1123, 1134, 1181, 1196, 1214, 1220, 1248, 1261, 1337, 1346, 1352, 1374, 1386, 1411, 1415, 1442, 1451, 1532, 1585, 1646, 1656, 1682, 1724, 3012, 3047, 3160, 3160, 3182, 3184, 3184, 3188, 3234, 3234, 3814
Zero-point energy: 552.6 kJ/mol
Entropy at 298.15 K (vibrations below 60 cm^-1 counted as 60): 486.5 J/(mol K)
Rotational constants (GHz): 1.778, 0.221, 0.212

27
C12H11NO3
H 0.344 -3.071 3.607
H -1.234 -0.565 3.561
H -1.300 0.834 -3.875
O 0.371 4.217 -3.049
H 1.305 -0.452 3.502
C -0.913 -0.164 -1.995
C 0.285 1.133 -0.362
C 1.003 -1.696 0.563
N -0.179 3.194 -3.428
H -0.921 -2.034 -0.255
C 0.342 2.205 -1.238
H -2.181 -0.538 1.335
C -1.152 -0.845 1.482
C -0.386 -1.221 0.247
H 0.731 1.218 0.621
O -0.686 3.042 -4.531
C -0.865 0.898 -2.890
H 1.599 -2.032 -0.277
H -1.399 -1.085 -2.288
O 0.785 -2.311 3.997
C -0.237 2.065 -2.492
C 0.774 -1.272 3.014
C -0.341 -0.059 -0.730
H 0.822 3.134 -0.972
C 1.525 -1.698 1.790
H 2.536 -2.049 1.953
C -0.630 -0.850 2.709